## Calculated isomers (gas phase, 298.15 K, ±0.3 kcal/mol)

### C10H18ClF3N5OPS2

| isomer | ΔH relative to the lowest isomer listed (kcal/mol) |
| --- | --- |
| CN[C@](F)(O[C@H](C)C(F)F)[P@@](c1nn[nH]n1)[C@@H](Cl)C(SC)SC | 0.0 |
| CN[C@](F)(O[C@@H](C)C(F)F)[P@@](c1nn[nH]n1)[C@H](Cl)C(SC)SC | 0.5 |
| CN[C@](F)(O[C@H](C)C(F)F)[P@](c1nn[nH]n1)[C@@H](Cl)C(SC)SC | 0.2 |
| CN[C@](F)(O[C@@H](C)C(F)F)[P@](c1nn[nH]n1)[C@@H](Cl)C(SC)SC | 0.4 |

### C6H9NO2

| isomer | ΔH relative to the lowest isomer listed (kcal/mol) |
| --- | --- |
| CC(=O)/C=C\NC(C)=O | 0.0 |
| CC(=O)/C=C/NC(C)=O | 5.5 |